**Isomers (calculated, isolated molecules, 298.15 K)**

C9H12N2O2S (±0.2 kcal/mol)

| isomer | enthalpy above the lowest of these (kcal/mol) |
| --- | --- |
| N[C@H](C(=O)NC[C@H]1CO1)c1cccs1 | 0.0 |
| N[C@H](C(=O)NC[C@@H]1CO1)c1cccs1 | 1.2 |

C11H12ClN5O3S (±0.3 kcal/mol)

| isomer | enthalpy above the lowest of these (kcal/mol) |
| --- | --- |
| C/C(=C\n1ccnc1)[C@]1(NS(=O)(=O)c2nnco2)C[C@@H]1Cl | 0.0 |
| C/C(=C/n1ccnc1)[C@]1(NS(=O)(=O)c2nnco2)C[C@H]1Cl | 0.1 |
| C/C(=C/n1ccnc1)[C@]1(NS(=O)(=O)c2nnco2)C[C@@H]1Cl | 0.4 |
| C/C(=C\n1ccnc1)[C@]1(NS(=O)(=O)c2nnco2)C[C@H]1Cl | 2.0 |

C12H19BrF4N2O4 (±0.3 kcal/mol)

| isomer | enthalpy above the lowest of these (kcal/mol) |
| --- | --- |
| CC[C@H]1N[C@@](F)(Br)N(C(F)(F)F)C[C@]1(C)C(=O)OCOCCO | 0.0 |
| CC[C@H]1N[C@](F)(Br)N(C(F)(F)F)C[C@]1(C)C(=O)OCOCCO | 0.1 |
| CC[C@H]1N[C@](F)(Br)N(C(F)(F)F)C[C@@]1(C)C(=O)OCOCCO | 1.6 |
| CC[C@H]1N[C@@](F)(Br)N(C(F)(F)F)C[C@@]1(C)C(=O)OCOCCO | 3.6 |

C14H18N2O2 (±0.8 kcal/mol)

| isomer | enthalpy above the lowest of these (kcal/mol) |
| --- | --- |
| O=C(Oc1ccccc1)[C@H]1N[C@@H]2CCCC[C@@H]2N1 | 0.0 |
| O=C(Nc1ccccc1/C=N/O)C1CCCCC1 | 12.2 |
| CCc1c(N[C@H]2CCCCO2)ccc2cnoc12 | 26.3 |
| CC(C)c1ccccc1OCc1cc[nH]c1NO | 46.8 |
| Cc1cccc(O[C@]2(C#N)CCN(C(C)C)O2)c1 | 48.7 |
| CC(C)(COc1ccco1)c1ccccc1NN | 48.8 |

C11H17N (±0.5 kcal/mol)

| isomer | enthalpy above the lowest of these (kcal/mol) |
| --- | --- |
| CC(C)c1cccc(C(C)C)n1 | 0.0 |
| CCc1cccc(C(C)(C)C)n1 | 0.2 |
| CCc1cccc(C(C)C)c1N | 0.3 |
| CCc1ccc(C(C)(C)C)nc1 | 2.4 |
| CC(C)c1cncc(C(C)C)c1 | 4.7 |
| CCc1cncc(C(C)(C)C)c1 | 5.0 |
| CC(C)(C)c1cccc(CN)c1 | 5.6 |
| CC(C)c1ccncc1C(C)C | 6.6 |
| CCc1cnccc1C(C)(C)C | 9.5 |
| CCc1ccncc1C(C)(C)C | 9.9 |
| CC(C)(C)c1ccccc1CN | 11.4 |
| CC(C)c1ccccc1N(C)C | 17.3 |

C12H14O2S (±0.2 kcal/mol)

| isomer | enthalpy above the lowest of these (kcal/mol) |
| --- | --- |
| C=C[C@H](OC/C=C\S)Oc1ccccc1 | 0.0 |
| C=C[C@H](OC/C=C/S)Oc1ccccc1 | 0.8 |

C3H9N6P (±0.5 kcal/mol)

| isomer | enthalpy above the lowest of these (kcal/mol) |
| --- | --- |
| CP(C)n1nnnc1NN | 0.0 |
| C[P@](CNN)c1nnn[nH]1 | 13.4 |

C7H14N2O2 (±0.5 kcal/mol)

| isomer | enthalpy above the lowest of these (kcal/mol) |
| --- | --- |
| CC(=O)OC/N=C/CN(C)C | 0.0 |
| COC(=O)C/C=N/CN(C)C | 2.7 |
| CON1CC[C@H](NC(C)=O)C1 | 15.4 |